Computed tautomeric equilibria (gas phase, 298.15 K, ±1.2 to 3 kJ/mol)

tautomer A: tautomer B; ΔH (A to B) (kJ/mol); ΔG (A to B) (kJ/mol)
C=C(S)OCCF: CC(=S)OCCF; -62.6; -63.0
N=C(O)c1cccc(C(=O)OCCl)c1: NC(=O)c1cccc(C(=O)OCCl)c1; -54.2; -54.3
C=CC(N=CC)N(C)C: C=CNC(C=C)N(C)C; 24.2; 26.0
OC(O)=C(Cl)Cl: O=C(O)C(Cl)Cl; -83.0; -85.6
CN(C)C1CC(=C(O)O)CO1: CN(C)C1CC(C(=O)O)CO1; -116.3; -108.1